# Bond dissociation enthalpies (calculated, gas phase, 298.15 K, machine-learned potential, ±1.9 kJ/mol)

## Nc1nc(Br)c[nH]1

bond: radicals formed, bond dissociation enthalpy (kJ/mol)
C-N: [NH2] + Brc1c[nH][c]n1, 464
C-Br: Nc1n[c]c[nH]1 + [Br], 358
N-H: [NH]c1nc(Br)c[nH]1 + [H], 350
C-H: Nc1nc(Br)[c][nH]1 + [H], 497
N-H: NC1=NC(Br)=C[N]1 + [H], 327

## CN(C)c1nc(S)co1

C-N: [CH3] + C[N]c1nc(S)co1, 290
C-N: C[N]C + Sc1co[c]n1, 454
C-S: CN(C)c1n[c]co1 + [SH], 391
C-H: [CH2]N(C)c1nc(S)co1 + [H], 387
S-H: CN(C)c1nc([S])co1 + [H], 320
C-H: CN(C)c1nc(S)[c]o1 + [H], 482

## NC1COCS1

C-N: [NH2] + [CH]1COCS1, 342
N-H: [NH]C1COCS1 + [H], 422
C-H: N[C]1COCS1 + [H], 389
C-H: NC1[CH]OCS1 + [H], 402
C-H: NC1CO[CH]S1 + [H], 380

## OC(F)Cl

C-O: [OH] + F[CH]Cl, 436
C-F: O[CH]Cl + [F], 485
C-Cl: O[CH]F + [Cl], 358
O-H: [O]C(F)Cl + [H], 465
C-H: O[C](F)Cl + [H], 421

## CC(=O)C=CP(C)(C)=O

C-C: [CH3] + CP(C)(=O)C=C[C]=O, 338
C-C: C[C]=O + [CH]=CP(C)(C)=O, 395
C-P: [CH]=CC(C)=O + C[P](C)=O, 397
C-P: CC(=O)C=C[P](C)=O + [CH3], 354
C-H: [CH2]C(=O)C=CP(C)(C)=O + [H], 400
C-H: CC(=O)[C]=CP(C)(C)=O + [H], 445
C-H: CC(=O)C=[C]P(C)(C)=O + [H], 448
C-H: [CH2]P(C)(=O)C=CC(C)=O + [H], 431

## COCc1ccon1

C-O: [CH3] + [O]Cc1ccon1, 354
C-O: C[O] + [CH2]c1ccon1, 316
C-C: [CH2]OC + [c]1ccon1, 438
C-H: [CH2]OCc1ccon1 + [H], 405
C-H: CO[CH]c1ccon1 + [H], 362
C-H: COCc1[c]con1 + [H], 510
C-H: COCc1c[c]on1 + [H], 496

## O=C(NCO)NCCl

C-N: O=[C]NCCl + [NH]CO, 411
C-N: [NH]C(=O)NCCl + [CH2]O, 398
C-O: [CH2]NC(=O)NCCl + [OH], 395
C-N: O=[C]NCO + [NH]CCl, 404
C-N: [NH]C(=O)NCO + [CH2]Cl, 383
C-Cl: [CH2]NC(=O)NCO + [Cl], 331
N-H: O=C([N]CO)NCCl + [H], 441
C-H: O=C(N[CH]O)NCCl + [H], 400
O-H: [O]CNC(=O)NCCl + [H], 452
N-H: O=C([N]CCl)NCO + [H], 446
C-H: O=C(N[CH]Cl)NCO + [H], 401

## C#CCC1CC1S

C-C: [C]#C + [CH2]C1CC1S, 510
C-C: C#C[CH2] + SC1[CH]C1, 365
C-S: C#CCC1[CH]C1 + [SH], 350
C-H: [C]#CCC1CC1S + [H], 558
C-H: C#C[CH]C1CC1S + [H], 360
C-H: C#CC[C]1CC1S + [H], 445
C-H: C#CCC1[CH]C1S + [H], 455
C-H: C#CCC1C[C]1S + [H], 421
S-H: C#CCC1CC1[S] + [H], 348